Reaction thermochemistry, computed (isolated molecules, 298.15 K, machine-learned potential, ±0.6 kcal/mol)

reaction: type | reaction enthalpy (kcal/mol) | ΔG (kcal/mol)
CCCOC(=N)CCN + C = CCC + COC(=N)CCN: exchange of groups with methane | 5.6 | 3.9
CCCOC(C)=N + ClCl = CC(=N)OCCCCl + Cl: chlorination of a saturated carbon | -28.9 | -28.1
CCOC(=N)CC(C)C + C = CC + CCCC(=N)OCC: exchange of groups with methane | 4.6 | 3.6
CCOC(=N)CN + [H][H] = CCOC(N)CN: hydrogenation of the C=N bond | -14.5 | -5.6